Proton affinities, computed (isolated molecules, 298.15 K, ±0.5 kcal/mol)

CC(=O)N1CC(F)CC1=O

| ion formed | atom | proton affinity (kcal/mol) |
| --- | --- | --- |
| CC(=[OH+])N1CC(F)CC1=O | O | 208.2 |
| CC(=O)N1CC(F)CC1=[OH+] | O | 207.1 |

CC(=O)N1CC(N(C)C)CC1=O

| ion formed | atom | proton affinity (kcal/mol) |
| --- | --- | --- |
| CC(=O)N1CC([NH+](C)C)CC1=O | N | 220.1 |
| CC(=[OH+])N1CC(N(C)C)CC1=O | O | 213.5 |
| CC(=O)N1CC(N(C)C)CC1=[OH+] | O | 212.9 |

CC(=O)N1CC(O)CC1=O

| ion formed | atom | proton affinity (kcal/mol) |
| --- | --- | --- |
| CC(=[OH+])N1CC(O)CC1=O | O | 212.6 |
| CC(=O)N1CC(O)CC1=[OH+] | O | 211.2 |

CC(=O)N1CC(c2ccccc2)CC1=O

| ion formed | atom | proton affinity (kcal/mol) |
| --- | --- | --- |
| CC(=[OH+])N1CC(c2ccccc2)CC1=O | O | 214.4 |
| CC(=O)N1CC(c2ccccc2)CC1=[OH+] | O | 213.5 |

CC(=O)NC1CC(=O)N(C(C)(C)C)C1

| ion formed | atom | proton affinity (kcal/mol) |
| --- | --- | --- |
| CC(=O)NC1CC(=[OH+])N(C(C)(C)C)C1 | O | 224.7 |
| CC(=[OH+])NC1CC(=O)N(C(C)(C)C)C1 | O | 218.5 |

CC(=O)NC1CC(=O)N(C(F)(F)F)C1

| ion formed | atom | proton affinity (kcal/mol) |
| --- | --- | --- |
| CC(=O)NC1CC(=[OH+])N(C(F)(F)F)C1 | O | 209.1 |
| CC(=[OH+])NC1CC(=O)N(C(F)(F)F)C1 | O | 206.9 |

CC(=O)NC1CC(=O)N(C=O)C1

| ion formed | atom | proton affinity (kcal/mol) |
| --- | --- | --- |
| CC(=O)NC1CC(=[OH+])N(C=O)C1 | O | 212.1 |
| CC(=O)NC1CC(=O)N(C=[OH+])C1 | O | 211.5 |
| CC(=[OH+])NC1CC(=O)N(C=O)C1 | O | 206.3 |

CC(=O)NC1CC(=O)N(CN)C1

| ion formed | atom | proton affinity (kcal/mol) |
| --- | --- | --- |
| CC(=O)NC1CC(=O)N(C[NH3+])C1 | N | 235.1 |
| CC(=O)NC1CC(=[OH+])N(CN)C1 | O | 230.0 |
| CC(=[OH+])NC1CC(=O)N(CN)C1 | O | 219.0 |

CC(=O)NC1CC(=O)N(Cl)C1

| ion formed | atom | proton affinity (kcal/mol) |
| --- | --- | --- |
| CC(=O)NC1CC(=[OH+])N(Cl)C1 | O | 214.4 |
| CC(=[OH+])NC1CC(=O)N(Cl)C1 | O | 207.6 |

CC(=O)NC1CC(=O)N(F)C1

| ion formed | atom | proton affinity (kcal/mol) |
| --- | --- | --- |
| CC(=O)NC1CC(=[OH+])N(F)C1 | O | 211.2 |
| CC(=[OH+])NC1CC(=O)N(F)C1 | O | 209.4 |

CC(=O)NC1CC(=O)N(N(C)C)C1

| ion formed | atom | proton affinity (kcal/mol) |
| --- | --- | --- |
| CC(=O)NC1CC(=O)N([NH+](C)C)C1 | N | 229.6 |
| CC(=O)NC1CC(=[OH+])N(N(C)C)C1 | O | 229.3 |
| CC(=[OH+])NC1CC(=O)N(N(C)C)C1 | O | 214.2 |

CC(=O)NC1CC(=O)N(NC(C)=O)C1

| ion formed | atom | proton affinity (kcal/mol) |
| --- | --- | --- |
| CC(=O)NN1CC(NC(C)=[OH+])CC1=O | O | 225.1 |
| CC(=O)NC1CC(=O)N(NC(C)=[OH+])C1 | O | 221.0 |
| CC(=O)NC1CC(=[OH+])N(NC(C)=O)C1 | O | 220.7 |